**Geometry (computed, isolated molecules, Å, at the energy minimum)**

41
C14H23NO2S
H -4.410 -4.533 2.067
C 0.872 2.348 -2.348
C 2.526 1.197 1.479
H 2.338 -0.269 -0.843
H 1.352 0.349 3.083
C 0.555 -0.327 1.202
H -0.344 1.022 -0.172
H 1.206 -1.209 1.176
C -2.850 -2.606 1.230
H 0.948 4.369 -1.612
H -0.453 -0.508 -2.114
C 1.693 0.618 -0.826
H 0.669 2.964 0.378
C -4.303 -4.415 0.992
C 2.382 1.680 0.038
H -5.113 -3.793 0.620
C 1.663 3.024 -0.072
C -1.640 -1.424 -0.599
C -0.301 -0.904 -1.108
N 1.640 1.118 -2.198
H 1.296 0.405 -2.824
C 1.200 0.742 2.076
H 0.398 -1.744 -1.202
H -2.017 -2.186 -1.284
H 3.229 0.359 1.504
H 0.510 1.585 2.166
H -0.178 2.242 -2.033
H 2.958 1.991 2.092
H 2.216 3.776 0.494
C 0.338 0.169 -0.229
H 2.521 3.641 -1.947
H -0.797 -2.851 0.774
O -3.037 -3.819 0.683
H 0.866 2.613 -3.405
S -0.998 -0.803 2.011
C 1.530 3.449 -1.531
H 3.382 1.815 -0.384
C -1.522 -2.035 0.798
H -2.370 -0.613 -0.560
O -3.658 -2.059 1.933
H -4.299 -5.379 0.497
SMILES: COC(=O)[C@H]1CC[C@@H]2[C@H]3NCCC[C@H]3CC[C@H]2S1